Torsional profiles, computed (isolated molecules, the rest relaxed at each angle, atoms numbered as in the SMILES, hydrogens last, from a machine-learned potential, ±0.004 eV)

CC[C@@H](Br)P(C)C

C2-C3-P5-C6 angle (degrees)	energy (eV)
-120	0.185
-60	0.016
0	0.285
60	0.102
120	0.242
180	0.053

N#C/C=C/C=N

C3-C4-C5-N6 angle (degrees)	energy (eV)
-120	0.191
-60	0.158
0	0.131
60	0.158
120	0.191
180	0.000

COc1ccc(N2CC2)cc1

C1-O2-C3-C4 angle (degrees)	energy (eV)
-120	0.114
-60	0.115
0	0.007
60	0.115
120	0.114
180	0.000